**Electron affinities of radicals, calculated (isolated molecules, 298.15 K, ±2 kJ/mol)**

radical,anion,electron affinity (kJ/mol)
[CH2]C(=O)OC(CSC)N=O,[CH2-]C(=O)OC(CSC)N=O,218.1